**Calculated conformers (isolated molecules, atoms numbered as in the SMILES, hydrogens last, ±0.4 kJ/mol)**

CSC[C@@H](CC=O)c1ccco1

conformer: shape | energy above the lowest (kJ/mol)
- 1: C1-S2-C3-C4 86°; S2-C3-C4-C5 175°; C3-C4-C5-C6 -71°; C4-C5-C6-O7 -5°; C3-C4-C8-C9 114° | 0.0
- 2: C1-S2-C3-C4 -84°; S2-C3-C4-C5 -61°; C3-C4-C5-C6 -70°; C4-C5-C6-O7 -5°; C3-C4-C8-C9 81° | 2.3
- 3: C1-S2-C3-C4 86°; S2-C3-C4-C5 174°; C3-C4-C5-C6 -66°; C4-C5-C6-O7 123°; C3-C4-C8-C9 115° | 4.9
- 4: C1-S2-C3-C4 -169°; S2-C3-C4-C5 179°; C3-C4-C5-C6 -71°; C4-C5-C6-O7 -4°; C3-C4-C8-C9 116° | 5.5
- 5: C1-S2-C3-C4 -104°; S2-C3-C4-C5 61°; C3-C4-C5-C6 -74°; C4-C5-C6-O7 141°; C3-C4-C8-C9 113° | 5.7

C=Cc1c(F)cccc1Cc1ccccc1

- 1: C1-C2-C3-C4 30°; C8-C9-C10-C11 104°; C9-C10-C11-C12 -32° | 0.0
- 2: C1-C2-C3-C4 -2°; C8-C9-C10-C11 -108°; C9-C10-C11-C12 26° | 1.0
- 3: C1-C2-C3-C4 -144°; C8-C9-C10-C11 83°; C9-C10-C11-C12 -165° | 1.8
- 4: C1-C2-C3-C4 120°; C8-C9-C10-C11 107°; C9-C10-C11-C12 128° | 6.9

O=C(OCOC(F)(F)F)OC[C@@H]1CO1

- 1: O1-C2-O3-C4 4°; C2-O3-C4-O5 82°; O3-C4-O5-C6 87°; C4-O5-C6-F7 63°; O1-C2-O10-C11 0° | 0.0
- 2: O1-C2-O3-C4 5°; C2-O3-C4-O5 81°; O3-C4-O5-C6 86°; C4-O5-C6-F7 62°; O1-C2-O10-C11 2° | 0.1
- 3: O1-C2-O3-C4 -5°; C2-O3-C4-O5 -81°; O3-C4-O5-C6 -86°; C4-O5-C6-F7 179°; O1-C2-O10-C11 1° | 0.3
- 4: O1-C2-O3-C4 6°; C2-O3-C4-O5 81°; O3-C4-O5-C6 86°; C4-O5-C6-F7 -58°; O1-C2-O10-C11 0° | 2.4
- 5: O1-C2-O3-C4 -4°; C2-O3-C4-O5 -81°; O3-C4-O5-C6 -86°; C4-O5-C6-F7 179°; O1-C2-O10-C11 -5° | 3.4